Conformers (calculated, isolated molecules, atoms numbered as in the SMILES, hydrogens last, machine-learned potential, ±0.4 kJ/mol):

C=CC/C=C/C(=O)CC:

conformer,shape,relative energy (kJ/mol)
1,C1-C2-C3-C4 -117°; C2-C3-C4-C5 -117°; C4-C5-C6-O7 -180°; C5-C6-C8-C9 180°,0.00
2,C1-C2-C3-C4 115°; C2-C3-C4-C5 -9°; C4-C5-C6-O7 -1°; C5-C6-C8-C9 -180°,0.39
3,C1-C2-C3-C4 11°; C2-C3-C4-C5 -118°; C4-C5-C6-O7 -180°; C5-C6-C8-C9 -180°,0.73
4,C1-C2-C3-C4 9°; C2-C3-C4-C5 -117°; C4-C5-C6-O7 1°; C5-C6-C8-C9 -180°,1.34
5,C1-C2-C3-C4 -117°; C2-C3-C4-C5 -116°; C4-C5-C6-O7 1°; C5-C6-C8-C9 -180°,1.41

C=CC/C=C\C(=O)CC:

conformer,shape,relative energy (kJ/mol)
1,C1-C2-C3-C4 -114°; C2-C3-C4-C5 -90°; C4-C5-C6-O7 17°; C5-C6-C8-C9 179°,0.00
2,C1-C2-C3-C4 -116°; C2-C3-C4-C5 -124°; C4-C5-C6-O7 -14°; C5-C6-C8-C9 -180°,2.52
3,C1-C2-C3-C4 123°; C2-C3-C4-C5 -137°; C4-C5-C6-O7 -15°; C5-C6-C8-C9 -179°,2.85
4,C1-C2-C3-C4 -114°; C2-C3-C4-C5 99°; C4-C5-C6-O7 -9°; C5-C6-C8-C9 -179°,2.96
5,C1-C2-C3-C4 -12°; C2-C3-C4-C5 112°; C4-C5-C6-O7 -3°; C5-C6-C8-C9 179°,3.10

C=CC/C=C/C(=O)CC(=C)C:

conformer,shape,relative energy (kJ/mol)
1,C1-C2-C3-C4 8°; C2-C3-C4-C5 -121°; C4-C5-C6-O7 177°; C5-C6-C8-C9 -74°; C6-C8-C9-C10 127°,0.00
2,C1-C2-C3-C4 -116°; C2-C3-C4-C5 8°; C4-C5-C6-O7 1°; C5-C6-C8-C9 -70°; C6-C8-C9-C10 114°,1.15
3,C1-C2-C3-C4 117°; C2-C3-C4-C5 -10°; C4-C5-C6-O7 0°; C5-C6-C8-C9 -74°; C6-C8-C9-C10 110°,1.64
4,C1-C2-C3-C4 -114°; C2-C3-C4-C5 -118°; C4-C5-C6-O7 -179°; C5-C6-C8-C9 76°; C6-C8-C9-C10 -127°,1.64
5,C1-C2-C3-C4 -117°; C2-C3-C4-C5 -116°; C4-C5-C6-O7 3°; C5-C6-C8-C9 -74°; C6-C8-C9-C10 111°,2.58

C=CC/C=C\C(=O)CC(=C)C:

conformer,shape,relative energy (kJ/mol)
1,C1-C2-C3-C4 -112°; C2-C3-C4-C5 -91°; C4-C5-C6-O7 18°; C5-C6-C8-C9 -77°; C6-C8-C9-C10 112°,0.00
2,C1-C2-C3-C4 -114°; C2-C3-C4-C5 -90°; C4-C5-C6-O7 16°; C5-C6-C8-C9 64°; C6-C8-C9-C10 -118°,0.12
3,C1-C2-C3-C4 14°; C2-C3-C4-C5 -114°; C4-C5-C6-O7 -27°; C5-C6-C8-C9 -60°; C6-C8-C9-C10 120°,1.82
4,C1-C2-C3-C4 -114°; C2-C3-C4-C5 -122°; C4-C5-C6-O7 -14°; C5-C6-C8-C9 74°; C6-C8-C9-C10 -112°,2.57
5,C1-C2-C3-C4 114°; C2-C3-C4-C5 -102°; C4-C5-C6-O7 14°; C5-C6-C8-C9 -76°; C6-C8-C9-C10 111°,2.83

C=CC/C=C\C(=O)CC(C)=O:

conformer,shape,relative energy (kJ/mol)
1,C1-C2-C3-C4 114°; C2-C3-C4-C5 92°; C4-C5-C6-O7 -20°; C5-C6-C8-C9 79°; C6-C8-C9-C10 85°,0.00
2,C1-C2-C3-C4 -113°; C2-C3-C4-C5 -93°; C4-C5-C6-O7 22°; C5-C6-C8-C9 -80°; C6-C8-C9-C10 -84°,0.07
3,C1-C2-C3-C4 -112°; C2-C3-C4-C5 -87°; C4-C5-C6-O7 10°; C5-C6-C8-C9 69°; C6-C8-C9-C10 82°,1.45
4,C1-C2-C3-C4 -114°; C2-C3-C4-C5 101°; C4-C5-C6-O7 -14°; C5-C6-C8-C9 80°; C6-C8-C9-C10 83°,2.64

C=CC/C=C/C(=O)CC1CC1:

conformer,shape,relative energy (kJ/mol)
1,C1-C2-C3-C4 -116°; C2-C3-C4-C5 -118°; C4-C5-C6-O7 179°; C5-C6-C8-C9 -176°; C6-C8-C9-C10 88°,0.00
2,C1-C2-C3-C4 -117°; C2-C3-C4-C5 -116°; C4-C5-C6-O7 -179°; C5-C6-C8-C9 177°; C6-C8-C9-C10 -159°,0.08
3,C1-C2-C3-C4 -117°; C2-C3-C4-C5 10°; C4-C5-C6-O7 1°; C5-C6-C8-C9 -173°; C6-C8-C9-C10 89°,0.50
4,C1-C2-C3-C4 11°; C2-C3-C4-C5 -118°; C4-C5-C6-O7 179°; C5-C6-C8-C9 -176°; C6-C8-C9-C10 158°,0.72
5,C1-C2-C3-C4 117°; C2-C3-C4-C5 -9°; C4-C5-C6-O7 180°; C5-C6-C8-C9 -177°; C6-C8-C9-C10 159°,0.99